Bond strengths, computed (isolated molecules, 298.15 K, some bonds left out, from a machine-learned potential, ±0.02 eV)

NC(=O)C=[O+][O-]:

bond	radicals formed	bond dissociation enthalpy (eV)
N-H	[NH]C(=O)C=[O+][O-] + [H]	5.067
C-H	NC(=O)[C]=[O+][O-] + [H]	4.851
C-N	[NH2] + O=[C]C=[O+][O-]	3.686

C=CC([SiH3])NC=CC#CC:

bond	radicals formed	bond dissociation enthalpy (eV)
C-C	[CH]=CNC([SiH3])C=C + [C]#CC	6.181
C-H	[CH]=CC([SiH3])NC=CC#CC + [H]	4.837
C-C	[C]#CC=CNC([SiH3])C=C + [CH3]	4.754
C-H	C=CC([SiH3])N[C]=CC#CC + [H]	4.746
C-H	C=[C]C([SiH3])NC=CC#CC + [H]	4.670
C-H	C=CC([SiH3])NC=[C]C#CC + [H]	4.536
C-N	C=CC([NH])[SiH3] + [CH]=CC#CC	4.393
Si-H	C=CC([SiH2])NC=CC#CC + [H]	4.010
C-H	[CH2]C#CC=CNC([SiH3])C=C + [H]	3.732
C-C	[CH]=C + CC#CC=CN[CH][SiH3]	3.699
N-H	C=CC([SiH3])[N]C=CC#CC + [H]	3.509
C-H	C=C[C]([SiH3])NC=CC#CC + [H]	3.353
C-Si	C=C[CH]NC=CC#CC + [SiH3]	2.607
C-N	C=C[CH][SiH3] + CC#CC=C[NH]	2.194